Reaction enthalpies from bond strengths (computed, isolated molecules, 298.15 K, bond dissociation enthalpies in kJ/mol, machine-learned potential, ±3 kJ/mol):

CCc1cccc(CCC(F)(F)F)c1 + CCl → Cc1cccc(CCC(F)(F)F)c1 + CCCl
Broken: C-C in CCc1cccc(CCC(F)(F)F)c1 428.3, C-Cl in CCl 349.7
Formed: C-C in Cc1cccc(CCC(F)(F)F)c1 432.3, C-Cl in CCCl 354.2
ΔH = 778.0 - 786.5 = -8.5 kJ/mol

CCc1cccc(CCC2CC2)c1 + OO → OCc1cccc(CCC2CC2)c1 + CO
Broken: C-C in CCc1cccc(CCC2CC2)c1 324.3, O-O in OO 209.5
Formed: C-O in OCc1cccc(CCC2CC2)c1 340.3, C-O in CO 384.1
ΔH = 533.8 - 724.4 = -190.6 kJ/mol